Calculated reaction energies (gas phase, 298.15 K, machine-learned potential, ±2 kJ/mol):

reaction: type | reaction enthalpy (kJ/mol)
CC(=O)C1CC(F)CO1 + ClCl → O=C(CCl)C1CC(F)CO1 + Cl: chlorination of a saturated carbon | -102.0
CC(=O)C1CC(F)CO1 + O → CC(O)(O)C1CC(F)CO1: hydration of the carbonyl group | -31.4
CC(=O)C1CC(F)CO1 + [H][H] → CC(O)C1CC(F)CO1: hydrogenation of the C=O bond | -72.2
CC(=O)C1CC(F)CO1 + CN → CN=C(C)C1CC(F)CO1 + O: imine formation with methylamine | -2.1
CC(=O)C[SiH3] + CO → COC(C)(O)C[SiH3]: addition of methanol to the carbonyl group | -32.8
CC(=O)C[SiH3] + ClCl → CC(=O)C([SiH3])Cl + Cl: chlorination of a saturated carbon | -105.0
CC(=O)C[SiH3] + O → CC(O)(O)C[SiH3]: hydration of the carbonyl group | -17.5
CC(=O)C[SiH3] + C#N → CC(O)(C#N)C[SiH3]: addition of hydrogen cyanide to the carbonyl group | -34.5
O=C(O)C(=O)CS + NO → O=C(O)C(CS)=NO + O: oxime formation | -58.2
O=C(O)C(=O)CS + CN → CNC(=O)C(=O)CS + O: condensation of the acid with methylamine | -49.7
O=C(O)C(=O)CS + ClCl → O=C(O)C(=O)C(S)Cl + Cl: chlorination of a saturated carbon | -98.5
O=C(O)C(=O)CS + CO → COC(O)(CS)C(=O)O: addition of methanol to the carbonyl group | -55.5
O=[N+]([O-])c1cnns1 + ClCl → O=[N+]([O-])c1snnc1Cl + Cl: chlorination of the aromatic ring | -96.0
O=[N+]([O-])c1cnns1 + O[N+](=O)[O-] → O=[N+]([O-])c1nnsc1[N+](=O)[O-] + O: nitration of the aromatic ring with nitric acid | -58.8
O=[N+]([O-])c1cnns1 + 3 [H][H] → Nc1cnns1 + 2 O: reduction of the nitro group with hydrogen | -491.6